Conformers (computed, gas phase, atoms numbered as in the SMILES, hydrogens last, machine-learned potential, ±0.004 eV)

CN(C)C/N=C/CC#N:

conformer: shape | ΔE (eV)
- 1: C1-N2-C4-N5 -64°; N2-C4-N5-C6 -124°; N5-C6-C7-C8 -130° | 0.000
- 2: C1-N2-C4-N5 63°; N2-C4-N5-C6 -127°; N5-C6-C7-C8 -131° | 0.000
- 3: C1-N2-C4-N5 -63°; N2-C4-N5-C6 126°; N5-C6-C7-C8 -128° | 0.007
- 4: C1-N2-C4-N5 66°; N2-C4-N5-C6 128°; N5-C6-C7-C8 -127° | 0.056

CN(C)C/N=C\CC#N:

- 1: C1-N2-C4-N5 63°; N2-C4-N5-C6 180°; N5-C6-C7-C8 -179° | 0.000
- 2: C1-N2-C4-N5 66°; N2-C4-N5-C6 63°; N5-C6-C7-C8 155° | 0.027
- 3: C1-N2-C4-N5 173°; N2-C4-N5-C6 -54°; N5-C6-C7-C8 100° | 0.044
- 4: C1-N2-C4-N5 66°; N2-C4-N5-C6 -113°; N5-C6-C7-C8 122° | 0.070

CN(C)C/N=C\CC(F)(F)F:

- 1: C1-N2-C4-N5 -62°; N2-C4-N5-C6 -180°; N5-C6-C7-C8 -174°; C6-C7-C8-F9 -60° | 0.000
- 2: C1-N2-C4-N5 -63°; N2-C4-N5-C6 179°; N5-C6-C7-C8 -126°; C6-C7-C8-F9 62° | 0.021
- 3: C1-N2-C4-N5 -65°; N2-C4-N5-C6 -66°; N5-C6-C7-C8 -138°; C6-C7-C8-F9 -59° | 0.043
- 4: C1-N2-C4-N5 63°; N2-C4-N5-C6 171°; N5-C6-C7-C8 175°; C6-C7-C8-F9 60° | 0.050
- 5: C1-N2-C4-N5 62°; N2-C4-N5-C6 65°; N5-C6-C7-C8 -127°; C6-C7-C8-F9 60° | 0.060

CN(C)C/N=C/CC(N)=O:

- 1: C1-N2-C4-N5 -64°; N2-C4-N5-C6 -124°; N5-C6-C7-C8 -12°; C6-C7-C8-N9 19°; C7-C8-N9-H22 -13°; hydrogen bond N9-H···N5 1.97 Å | 0.000
- 2: C1-N2-C4-N5 -63°; N2-C4-N5-C6 125°; N5-C6-C7-C8 125°; C6-C7-C8-N9 -124°; C7-C8-N9-H22 6° | 0.085
- 3: C1-N2-C4-N5 -63°; N2-C4-N5-C6 127°; N5-C6-C7-C8 128°; C6-C7-C8-N9 -130°; C7-C8-N9-H22 177° | 0.085
- 4: C1-N2-C4-N5 62°; N2-C4-N5-C6 -125°; N5-C6-C7-C8 127°; C6-C7-C8-N9 -125°; C7-C8-N9-H22 175° | 0.090

CN(C)C/N=C\CC(N)=O:

- 1: C1-N2-C4-N5 -176°; N2-C4-N5-C6 79°; N5-C6-C7-C8 -109°; C6-C7-C8-N9 75°; C7-C8-N9-H22 -174°; hydrogen bond N9-H···N2 2.02 Å | 0.000
- 2: C1-N2-C4-N5 63°; N2-C4-N5-C6 174°; N5-C6-C7-C8 171°; C6-C7-C8-N9 -147°; C7-C8-N9-H22 6° | 0.165
- 3: C1-N2-C4-N5 63°; N2-C4-N5-C6 -180°; N5-C6-C7-C8 -177°; C6-C7-C8-N9 173°; C7-C8-N9-H22 1° | 0.170

CN(C)C/N=C/CC=O:

- 1: C1-N2-C4-N5 -64°; N2-C4-N5-C6 -127°; N5-C6-C7-C8 -127°; C6-C7-C8-O9 -1° | 0.000
- 2: C1-N2-C4-N5 65°; N2-C4-N5-C6 128°; N5-C6-C7-C8 -125°; C6-C7-C8-O9 -1° | 0.009
- 3: C1-N2-C4-N5 63°; N2-C4-N5-C6 -122°; N5-C6-C7-C8 -96°; C6-C7-C8-O9 -115° | 0.021
- 4: C1-N2-C4-N5 -63°; N2-C4-N5-C6 127°; N5-C6-C7-C8 -96°; C6-C7-C8-O9 -118° | 0.023